**Computed geometry (isolated molecules, Å, at the energy minimum)**

44
C13H23N5OSi2
N -3.609 -4.916 0.869
H 2.516 4.713 -2.130
H 0.484 -2.898 -2.876
H -0.954 -0.317 -1.581
H -2.234 -0.634 -0.409
N -2.337 -3.758 -0.382
H -0.461 4.958 -0.057
H -0.815 2.781 1.323
H 1.162 3.595 -2.310
H 2.372 -0.833 0.653
H -2.443 -1.120 -2.103
H 3.811 5.151 0.639
C 0.251 -2.764 0.482
N 2.008 1.170 0.455
H 0.271 5.216 1.529
H 0.109 -4.486 -2.201
C -4.036 -4.935 -0.411
C 1.627 -0.058 0.799
C 3.355 4.224 0.989
H 0.244 -3.796 0.848
H 2.781 2.972 -1.981
C 0.020 -1.811 1.661
C 2.085 3.782 -1.759
H 3.182 4.316 2.061
O -1.330 -1.834 2.086
C -0.519 0.664 1.523
C -0.133 1.954 1.175
H 4.064 3.411 0.830
C 1.131 2.185 0.632
H 0.820 6.150 0.141
N -3.266 -4.223 -1.218
C -0.307 -3.506 -2.435
C -1.726 -1.030 -1.286
H -1.495 0.461 1.940
Si 1.769 3.867 0.077
H 1.247 -2.604 0.064
Si -0.979 -2.680 -0.922
H 0.667 -2.125 2.488
N -2.536 -4.169 0.868
C 0.478 5.163 0.459
H -4.906 -5.471 -0.741
C 0.372 -0.381 1.320
H -1.646 -2.746 2.071
H -1.092 -3.638 -3.179
SMILES: C[Si](C)(C)c1ccc([C@@H](O)C[Si](C)(C)n2ncnn2)cn1

36
C15H18N2Si
H 3.101 -1.388 -3.766
H 2.195 -0.497 -2.050
N 2.115 -2.127 -6.768
H -1.481 -0.775 -1.047
H -1.050 3.581 3.039
H 2.480 0.431 0.057
H 0.917 0.233 4.815
C 0.188 -1.718 -5.393
C 0.799 -2.052 -6.598
H -3.373 1.512 2.885
H -2.306 -0.063 1.126
C 0.568 -0.219 -0.666
H -0.890 -1.673 -5.315
C 1.429 0.323 0.293
C -2.859 0.929 3.650
C -0.398 0.604 1.873
C 0.954 0.726 1.533
H -0.652 -1.163 -2.950
C 2.378 -1.555 -4.552
C -0.785 -0.351 -0.335
H 0.505 3.116 3.725
H -3.232 1.255 4.621
C 0.426 -1.071 -3.016
C 0.998 -1.443 -4.306
N 2.910 -1.878 -5.722
H -0.895 3.310 4.777
Si -1.009 1.158 3.558
H -0.480 0.442 5.871
C -1.252 0.053 0.907
H 0.212 -2.273 -7.479
H -0.409 -0.925 4.756
H 1.655 1.144 2.246
C 1.121 -0.614 -1.961
C -0.572 2.958 3.796
H -3.141 -0.118 3.523
C -0.168 0.132 4.872
SMILES: C[Si](C)(C)c1ccc(/C=C/c2ccnnc2)cc1

28
C10H15NOSi
O 0.820 0.375 -6.009
C -0.603 -1.830 2.696
H 2.000 0.585 0.176
H -2.035 -0.543 -2.429
H 1.667 0.623 -6.384
C 1.107 0.334 -0.382
H 1.797 1.389 2.598
H 1.471 0.350 3.982
H -2.438 0.842 2.330
H -0.896 -0.148 -4.513
H 2.294 -0.305 2.569
C -1.467 1.095 2.758
N 1.072 0.414 -4.634
H -1.230 2.117 2.460
C -1.188 -0.339 -0.466
H -0.675 -1.910 3.782
C 1.156 0.382 -1.767
H 0.143 -2.548 2.353
C 0.021 0.066 -2.519
C -1.151 -0.295 -1.854
Si -0.149 -0.094 2.176
C 0.020 0.100 -3.981
C -0.062 -0.026 0.304
H -1.566 -2.126 2.276
H 2.066 0.663 -2.279
C 1.508 0.380 2.892
H -2.114 -0.624 0.020
H -1.566 1.073 3.844
SMILES: C[Si](C)(C)c1ccc(/C=N/O)cc1